Tautomers, computed (isolated molecules, 298.15 K, from a machine-learned potential, ±1.5 kJ/mol)

tautomer A: tautomer B; ΔH (A to B) (kJ/mol); ΔG (A to B) (kJ/mol); B at equilibrium (%)
NCc1cccc(O)c1: NCC1=CC=CC(=O)C1; 71; 69; <1
Nc1cccc(O)c1: N=C1C=C(O)C=CC1; 102; 100; <1
Nc1cccc(O)c1: N=C1C=CCC(O)=C1; 89; 89; <1
Nc1cccc(O)c1: NC1=CC(=O)CC=C1; 55; 52; <1
Nc1cccc(O)c1: N=C1C=CCC(=O)C1; 79; 77; <1
Nc1cccc(S)c1: N=C1C=CCC(=S)C1; 116; 118; <1
Nc1cccc(S)c1: N=C1C=C(S)C=CC1; 107; 106; <1
Nc1cccc(S)c1: NC1=CC=CC(=S)C1; 89; 89; <1
Nc1cccc(S)c1: N=C1CC=CC(=S)C1; 109; 111; <1
O=Cc1cccc(S)c1: O=CC1=CC=CC(=S)C1; 99; 99; <1
Oc1cccc(Cl)c1: O=C1C=CC=C(Cl)C1; 71; 68; <1
CCc1ccc(S)cc1: CCC1=CCC(=S)C=C1; 102; 104; <1
COc1ccc(O)cc1: COC1=CCC(=O)C=C1; 64; 62; <1
COc1ccc(S)cc1: COC1=CCC(=S)C=C1; 97; 100; <1